# Calculated bond dissociation enthalpy by substituent (gas phase, 298.15 K, ±0.5 kcal/mol)

substituent: molecule, product, bond dissociation enthalpy (kcal/mol)
- ethyl: CCC(N)CCC(=O)O, CCC(N)[CH]CC(=O)O + [H], 98.0
- dimethylamino: CN(C)C(N)CCC(=O)O, CN(C)C(N)[CH]CC(=O)O + [H], 98.2
- methyl: CC(N)CCC(=O)O, CC(N)[CH]CC(=O)O + [H], 98.2
- methylthio: CSC(N)CCC(=O)O, CSC(N)[CH]CC(=O)O + [H], 98.6
- H: NCCCC(=O)O, NC[CH]CC(=O)O + [H], 98.7
- 4-(trifluoromethyl)phenyl: NC(CCC(=O)O)c1ccc(C(F)(F)F)cc1, NC([CH]CC(=O)O)c1ccc(C(F)(F)F)cc1 + [H], 100.3
- 4-cyanophenyl: N#Cc1ccc(C(N)CCC(=O)O)cc1, N#Cc1ccc(C(N)[CH]CC(=O)O)cc1 + [H], 100.4
- trifluoromethoxy: NC(CCC(=O)O)OC(F)(F)F, NC([CH]CC(=O)O)OC(F)(F)F + [H], 100.9